Distorted molecules: computed positions (Å), relaxed positions (Å), forces (meV/Å, ±9) and work on the way back, half of force times distance (meV); atoms in the order of the SMILES, hydrogens last

# COC(=O)/C=C/C=C\O

| atom | x (Å) | y (Å) | z (Å) | x0 (Å) | y0 (Å) | z0 (Å) | Fx (meV/Å) | Fy (meV/Å) | Fz (meV/Å) | work (meV) |
| --- | --- | --- | --- | --- | --- | --- | --- | --- | --- | --- |
| C1 | 0.119 | -0.450 | -3.755 | 0.098 | -0.521 | -3.666 | -119 | 567 | 3310 | 128 |
| O2 | 0.285 | -0.859 | -2.213 | 0.285 | -0.984 | -2.326 | 8514 | -15334 | -20496 | 2116 |
| C3 | -0.128 | -0.291 | -1.415 | -0.002 | -0.073 | -1.380 | -7331 | 20816 | 17993 | 2122 |
| O4 | -0.458 | 1.095 | -1.617 | -0.386 | 1.046 | -1.631 | 189 | -5832 | 1095 | 142 |
| C5 | 0.221 | -0.709 | 0.010 | 0.215 | -0.624 | -0.033 | -5165 | 10475 | -1780 | 499 |
| C6 | -0.209 | 0.104 | 1.031 | -0.021 | 0.139 | 1.046 | 2707 | -8441 | -1799 | 93 |
| C7 | 0.023 | -0.325 | 2.304 | 0.151 | -0.295 | 2.409 | 412 | -1011 | 467 | 36 |
| C8 | 0.032 | 0.288 | 3.411 | -0.087 | 0.467 | 3.491 | -4253 | 8339 | -1729 | 930 |
| O9 | -0.648 | 1.749 | 3.458 | -0.519 | 1.747 | 3.509 | 743 | -1141 | -1409 | 13 |
| H10 | 0.872 | 0.313 | -3.754 | 0.736 | 0.336 | -3.864 | -369 | 903 | -522 | 64 |
| H11 | 0.460 | -1.276 | -4.314 | 0.368 | -1.356 | -4.303 | -92 | -1165 | -240 | 50 |
| H12 | -0.943 | -0.182 | -3.761 | -0.938 | -0.234 | -3.825 | 672 | 250 | -565 | 13 |
| H13 | 0.405 | -1.587 | 0.134 | 0.563 | -1.645 | 0.045 | 2491 | -10103 | 1547 | 421 |
| H14 | -0.314 | 0.994 | 0.827 | -0.367 | 1.147 | 0.839 | -2016 | 8863 | -2043 | 719 |
| H15 | 0.426 | -1.227 | 2.473 | 0.493 | -1.304 | 2.589 | 1333 | -3754 | -138 | 181 |
| H16 | 0.186 | 0.213 | 4.376 | 0.058 | 0.091 | 4.492 | 1161 | -1359 | 4237 | 254 |
| H17 | -0.936 | 2.216 | 2.581 | -0.645 | 2.063 | 2.610 | 1124 | -2073 | 2068 | 352 |

Sum of the work: 8135 meV. Energy above the relaxed shape: 8005 meV

# CP(C)CC(=O)OC(=O)CC1CCC1

| atom | x (Å) | y (Å) | z (Å) | x0 (Å) | y0 (Å) | z0 (Å) | Fx (meV/Å) | Fy (meV/Å) | Fz (meV/Å) | work (meV) |
| --- | --- | --- | --- | --- | --- | --- | --- | --- | --- | --- |
| C1 | 2.791 | -3.075 | -0.166 | 2.781 | -3.145 | -0.166 | 395 | -5901 | 3939 | 205 |
| P2 | 1.478 | -2.786 | 1.240 | 1.590 | -2.838 | 1.195 | 2855 | -718 | -1603 | 215 |
| C3 | 1.603 | -0.965 | 1.188 | 1.675 | -1.004 | 1.269 | 5721 | -3100 | 3536 | 410 |
| C4 | 0.121 | -3.193 | 0.138 | -0.027 | -3.101 | 0.300 | -3955 | 9052 | 4530 | 1076 |
| C5 | -0.193 | -2.249 | -0.992 | -0.146 | -2.315 | -0.958 | 534 | -3413 | -755 | 112 |
| O6 | -0.002 | -2.679 | -2.092 | 0.208 | -2.651 | -2.047 | -160 | 872 | -741 | -21 |
| O7 | -0.810 | -1.027 | -0.770 | -0.758 | -1.087 | -0.716 | 1303 | -2723 | 1637 | 160 |
| C8 | -0.261 | 0.010 | -1.395 | -0.383 | 0.015 | -1.465 | 1411 | 236 | -4667 | 78 |
| O9 | 0.793 | -0.010 | -2.084 | 0.688 | 0.115 | -1.985 | -3317 | 446 | 3152 | 358 |
| C10 | -1.391 | 0.958 | -1.287 | -1.443 | 1.073 | -1.399 | 427 | 5567 | -2786 | 465 |
| C11 | -1.301 | 1.632 | 0.145 | -1.458 | 1.720 | -0.020 | -4511 | 465 | -9039 | 1120 |
| C12 | -2.217 | 2.866 | 0.178 | -2.282 | 3.012 | 0.170 | -6855 | 1579 | -6135 | 363 |
| C13 | -1.290 | 3.467 | 0.918 | -1.161 | 3.529 | 1.097 | 8573 | 4954 | 7673 | 1393 |
| C14 | -0.166 | 2.362 | 0.394 | -0.210 | 2.507 | 0.438 | -1047 | 6855 | -1278 | 492 |
| H15 | 2.548 | -2.562 | -1.008 | 2.577 | -2.544 | -1.051 | -3 | 1972 | -2249 | 66 |
| H16 | 3.794 | -3.020 | 0.386 | 3.778 | -2.911 | 0.205 | -1173 | 278 | -1609 | 170 |
| H17 | 2.644 | -4.336 | -0.539 | 2.761 | -4.199 | -0.439 | 552 | 3631 | 1250 | 344 |
| H18 | 0.921 | -0.706 | 1.839 | 0.825 | -0.618 | 1.833 | -4018 | 2417 | 2580 | 291 |
| H19 | 1.737 | -0.568 | 0.292 | 1.700 | -0.535 | 0.286 | 16 | 2078 | -3740 | 45 |
| H20 | 2.626 | -0.709 | 1.868 | 2.582 | -0.736 | 1.809 | -2391 | -844 | -1969 | 122 |
| H21 | -0.811 | -2.856 | 0.981 | -0.827 | -2.845 | 0.991 | 2006 | -923 | -2061 | -31 |
| H22 | -0.030 | -4.145 | 0.116 | -0.078 | -4.161 | 0.058 | -668 | -5783 | -1424 | 104 |
| H23 | -1.193 | 2.034 | -2.249 | -1.208 | 1.819 | -2.156 | -337 | -3208 | 2925 | 483 |
| H24 | -2.432 | 0.627 | -1.582 | -2.414 | 0.627 | -1.617 | 1560 | -248 | 589 | 4 |
| H25 | -1.733 | 0.984 | 0.693 | -1.734 | 0.983 | 0.735 | -1931 | -4613 | 4907 | 106 |
| H26 | -3.276 | 3.063 | 0.570 | -3.288 | 2.920 | 0.575 | 1132 | -1441 | -655 | 95 |
| H27 | -2.248 | 3.687 | -0.857 | -2.319 | 3.582 | -0.758 | -4 | -3220 | 1931 | 265 |
| H28 | -1.442 | 3.487 | 2.075 | -1.357 | 3.274 | 2.136 | 270 | -751 | -1680 | 40 |
| H29 | -0.874 | 4.505 | 0.792 | -0.896 | 4.582 | 1.033 | -946 | -665 | -372 | -60 |
| H30 | 0.476 | 2.118 | 1.063 | 0.518 | 1.994 | 1.064 | 4430 | -1869 | 3918 | 211 |
| H31 | 0.230 | 2.928 | -0.467 | 0.306 | 2.939 | -0.421 | 130 | -981 | 199 | 4 |

Sum of the work: 8683 meV. Energy above the relaxed shape: 9330 meV

# COC[C@@H](F)S(C)(=O)=O

| atom | x (Å) | y (Å) | z (Å) | x0 (Å) | y0 (Å) | z0 (Å) | Fx (meV/Å) | Fy (meV/Å) | Fz (meV/Å) | work (meV) |
| --- | --- | --- | --- | --- | --- | --- | --- | --- | --- | --- |
| C1 | 0.354 | -1.695 | 1.769 | 0.413 | -1.698 | 1.894 | 196 | -1279 | 5779 | 369 |
| O2 | -0.232 | -0.855 | 0.804 | -0.126 | -0.884 | 0.874 | -1241 | -499 | 5066 | 119 |
| C3 | 0.390 | -1.032 | -0.299 | 0.505 | -1.120 | -0.356 | 6253 | -1942 | -4974 | 587 |
| C4 | -0.085 | -0.113 | -1.376 | -0.072 | -0.213 | -1.409 | -137 | -2818 | -2322 | 178 |
| F5 | -1.478 | -0.378 | -1.603 | -1.410 | -0.457 | -1.600 | 1707 | 556 | 309 | 37 |
| S6 | 0.177 | 1.548 | -1.013 | 0.149 | 1.555 | -1.085 | -7232 | 3372 | -6431 | 345 |
| C7 | -1.113 | 1.998 | 0.168 | -1.019 | 1.943 | 0.172 | 5311 | -308 | 2661 | 263 |
| O8 | 1.489 | 1.667 | -0.624 | 1.482 | 1.692 | -0.573 | 3948 | 685 | 1789 | 40 |
| O9 | -0.357 | 2.217 | -2.292 | -0.239 | 2.239 | -2.281 | 2074 | -1509 | 3560 | 125 |
| H10 | -0.061 | -1.429 | 2.962 | -0.124 | -1.465 | 2.808 | 379 | -674 | -3702 | 285 |
| H11 | 1.487 | -1.547 | 2.081 | 1.477 | -1.491 | 2.036 | -1862 | 84 | -1814 | 52 |
| H12 | 0.181 | -2.854 | 1.634 | 0.284 | -2.757 | 1.658 | 163 | 2407 | -202 | 123 |
| H13 | 1.698 | -0.973 | -0.135 | 1.581 | -0.927 | -0.294 | -3384 | 544 | -663 | 263 |
| H14 | 0.397 | -2.059 | -0.764 | 0.349 | -2.156 | -0.679 | -694 | 431 | 713 | 26 |
| H15 | 0.502 | -0.368 | -2.391 | 0.455 | -0.356 | -2.355 | -1287 | 909 | 2263 | 76 |
| H16 | -2.022 | 1.716 | -0.231 | -2.011 | 1.683 | -0.189 | -1823 | -303 | -564 | -17 |
| H17 | -0.707 | 1.421 | 1.086 | -0.764 | 1.394 | 1.070 | -1524 | 835 | -1131 | 41 |
| H18 | -0.851 | 3.060 | 0.356 | -0.933 | 3.018 | 0.311 | -848 | -494 | -335 | 53 |

Sum of the work: 2966 meV. Energy above the relaxed shape: 3131 meV

# C=C[C@@H](CC(=O)O)C[C@@H](C=C)c1cccs1

| atom | x (Å) | y (Å) | z (Å) | x0 (Å) | y0 (Å) | z0 (Å) | Fx (meV/Å) | Fy (meV/Å) | Fz (meV/Å) | work (meV) |
| --- | --- | --- | --- | --- | --- | --- | --- | --- | --- | --- |
| C1 | 3.191 | -1.316 | -0.304 | 3.108 | -1.345 | -0.369 | -8806 | -2697 | -4224 | 542 |
| C2 | 2.039 | -1.096 | 0.448 | 2.154 | -1.121 | 0.533 | 10502 | 1186 | 637 | 616 |
| C3 | 0.743 | -1.378 | 0.249 | 0.701 | -1.434 | 0.331 | -5206 | -1811 | 3022 | 284 |
| C4 | 0.314 | -2.329 | 1.570 | 0.245 | -2.430 | 1.396 | -3476 | -2791 | -12828 | 1377 |
| C5 | -1.135 | -2.981 | 1.097 | -1.122 | -2.999 | 1.139 | -1484 | 779 | -1873 | -56 |
| O6 | -1.788 | -2.944 | 0.026 | -1.724 | -2.955 | 0.096 | 2698 | 402 | 2290 | 164 |
| O7 | -1.653 | -3.650 | 2.107 | -1.614 | -3.616 | 2.231 | 742 | -420 | 1966 | 129 |
| C8 | -0.174 | -0.228 | 0.431 | -0.144 | -0.156 | 0.407 | -1381 | 3643 | -2032 | 135 |
| C9 | 0.075 | 0.964 | -0.778 | 0.166 | 0.865 | -0.690 | 5490 | -6673 | 1103 | 629 |
| C10 | -0.326 | 0.603 | -2.174 | -0.268 | 0.453 | -2.075 | -3793 | -8471 | 7435 | 893 |
| C11 | -0.960 | -0.640 | -2.348 | -1.052 | -0.580 | -2.387 | -1222 | 2273 | -1446 | 153 |
| C12 | -0.414 | 2.090 | -0.257 | -0.414 | 2.210 | -0.345 | -654 | 8407 | 886 | 465 |
| C13 | 0.262 | 3.284 | -0.043 | 0.247 | 3.318 | 0.110 | -815 | 1583 | 3083 | 269 |
| C14 | -0.694 | 4.501 | 0.408 | -0.620 | 4.410 | 0.395 | 3921 | -3150 | -1387 | 297 |
| C15 | -1.950 | 4.222 | 0.190 | -1.927 | 4.108 | 0.151 | 6003 | -8096 | -1667 | 563 |
| S16 | -2.010 | 2.451 | -0.359 | -2.109 | 2.509 | -0.433 | -4497 | 1598 | 283 | 258 |
| H17 | 4.111 | -1.108 | -0.043 | 4.141 | -1.100 | -0.170 | 4356 | 971 | 1394 | -19 |
| H18 | 2.919 | -1.838 | -1.365 | 2.873 | -1.778 | -1.333 | 1341 | 1371 | 2253 | 46 |
| H19 | 2.530 | -0.806 | 1.377 | 2.420 | -0.677 | 1.489 | -1516 | 685 | 845 | 175 |
| H20 | 0.641 | -1.953 | -0.644 | 0.576 | -1.896 | -0.648 | -746 | -308 | -606 | 17 |
| H21 | 0.235 | -1.949 | 2.404 | 0.251 | -1.979 | 2.390 | -208 | 3700 | 8226 | -115 |
| H22 | 0.886 | -3.117 | 1.298 | 0.930 | -3.280 | 1.443 | 2286 | -2697 | 836 | 331 |
| H23 | -2.481 | -4.108 | 1.936 | -2.471 | -3.980 | 1.972 | -60 | 268 | -730 | 4 |
| H24 | -1.248 | -0.432 | 0.259 | -1.206 | -0.411 | 0.377 | 589 | -456 | 550 | 40 |
| H25 | -0.075 | 0.343 | 1.430 | 0.038 | 0.321 | 1.374 | 160 | -1079 | -1536 | 64 |
| H26 | 1.265 | 1.028 | -0.677 | 1.250 | 1.012 | -0.716 | -2147 | 40 | -686 | 29 |
| H27 | 0.026 | 1.147 | -2.846 | 0.083 | 1.106 | -2.867 | 2583 | 4456 | -6118 | 47 |
| H28 | -1.296 | -0.738 | -3.420 | -1.321 | -0.761 | -3.417 | 476 | -569 | 1138 | 2 |
| H29 | -1.533 | -1.326 | -1.596 | -1.436 | -1.268 | -1.647 | 1732 | 1516 | -1224 | 159 |
| H30 | 1.299 | 3.164 | 0.297 | 1.320 | 3.344 | 0.235 | -126 | 704 | -586 | 80 |
| H31 | -0.378 | 5.442 | 0.745 | -0.287 | 5.370 | 0.759 | 788 | 986 | 322 | 3 |
| H32 | -2.720 | 4.724 | 0.250 | -2.789 | 4.742 | 0.270 | -7529 | 4647 | 676 | 308 |

Sum of the work: 7889 meV. Energy above the relaxed shape: 7783 meV

# O=C(O)[C@@H](CO)CB(O)O

| atom | x (Å) | y (Å) | z (Å) | x0 (Å) | y0 (Å) | z0 (Å) | Fx (meV/Å) | Fy (meV/Å) | Fz (meV/Å) | work (meV) |
| --- | --- | --- | --- | --- | --- | --- | --- | --- | --- | --- |
| O1 | 0.550 | -1.341 | 1.851 | 0.544 | -1.346 | 1.867 | 335 | 371 | 882 | 5 |
| C2 | 0.480 | -1.253 | 0.654 | 0.453 | -1.253 | 0.665 | -437 | -2 | 299 | 8 |
| O3 | 0.153 | -2.310 | -0.064 | 0.172 | -2.310 | -0.110 | 38 | 607 | -2334 | 54 |
| C4 | 0.570 | 0.047 | -0.111 | 0.559 | 0.045 | -0.094 | 356 | 187 | 834 | 5 |
| C5 | 1.194 | -0.139 | -1.480 | 1.187 | -0.149 | -1.459 | 122 | -311 | 629 | 8 |
| O6 | 2.491 | -0.670 | -1.261 | 2.488 | -0.675 | -1.253 | -211 | 167 | 564 | 2 |
| C7 | -0.824 | 0.688 | -0.143 | -0.833 | 0.691 | -0.196 | -540 | 70 | -1643 | 46 |
| B8 | -1.492 | 1.277 | 1.166 | -1.481 | 1.241 | 1.153 | 262 | -228 | 358 | 3 |
| O9 | -1.041 | 0.954 | 2.401 | -1.058 | 0.925 | 2.396 | -765 | 698 | 5 | -4 |
| O10 | -2.548 | 2.148 | 1.089 | -2.540 | 2.103 | 1.097 | 924 | -741 | 2253 | 29 |
| H11 | 0.085 | -3.084 | 0.461 | 0.089 | -3.068 | 0.483 | -54 | -872 | 1113 | 5 |
| H12 | 1.233 | 0.669 | 0.526 | 1.217 | 0.680 | 0.499 | -225 | -232 | -525 | 8 |
| H13 | 1.247 | 0.802 | -1.993 | 1.234 | 0.820 | -1.961 | 14 | 656 | -228 | 2 |
| H14 | 0.583 | -0.809 | -2.066 | 0.575 | -0.825 | -2.059 | -229 | -333 | -231 | 3 |
| H15 | 2.862 | -0.959 | -2.081 | 2.842 | -0.967 | -2.094 | 193 | -175 | -572 | 2 |
| H16 | -1.523 | 0.002 | -0.668 | -1.525 | -0.015 | -0.667 | 196 | 12 | 512 | 0 |
| H17 | -0.792 | 1.494 | -0.899 | -0.755 | 1.529 | -0.897 | 205 | 49 | 332 | 5 |
| H18 | -0.381 | 0.268 | 2.421 | -0.369 | 0.250 | 2.426 | 478 | -450 | -35 | 7 |
| H19 | -2.793 | 2.336 | 0.226 | -2.800 | 2.323 | 0.204 | -661 | 531 | -2212 | 23 |

Sum of the work: 212 meV. Energy above the relaxed shape: 210 meV